## Computed isomers (gas phase, 298.15 K)

### C14H25BO4 (±0.3 kcal/mol)

isomer	relative enthalpy (kcal/mol)
OB(O)O[C@@H](C1CCCC1)[C@H]1CC[C@@H]2CCOC[C@@H]21	0.0
OB(O)O[C@@H](C1CCCC1)[C@@H]1CC[C@@H]2CCOC[C@@H]21	4.5
OB(O)O[C@@H](C1CCCC1)[C@@H]1CC[C@H]2CCOC[C@H]21	5.9
OB(O)O[C@@H](C1CCCC1)[C@@H]1CC[C@H]2CCOC[C@@H]21	8.8

### C12H10O (±0.2 kcal/mol)

isomer	relative enthalpy (kcal/mol)
C#Cc1cccc(/C=C/C(C)=O)c1	0.0
C#Cc1cccc(/C=C\C(C)=O)c1	5.0

### C15H26N2O (±0.3 kcal/mol)

isomer	relative enthalpy (kcal/mol)
C=CN1CC[C@@]23[C@@H](CCO)CCC[C@@H]2C[C@@H](N)[C@@H]13	0.0
C=CN1CC[C@@]23[C@@H](CCO)CCC[C@@H]2C[C@H](N)[C@H]13	15.1
C=CN1CC[C@@]23[C@@H](CCO)CCC[C@H]2C[C@@H](N)[C@H]13	37.7
C=CN1CC[C@@]23[C@@H](CCO)CCC[C@H]2C[C@H](N)[C@H]13	38.1

### C6H13NO3 (±0.5 kcal/mol)

isomer	relative enthalpy (kcal/mol)
CN(CCO)C(=O)CCO	0.0
CC[C@@H](N)C(=O)OCOC	3.7
CN(C)CC(=O)CC(O)O	9.1
OC[C@@H]1CN(CO)CCO1	18.9
O=N[C@@H](CCO)CCCO	59.0
COCC[C@@H](COC)N=O	77.8

### C14H25N5O2 (±0.3 kcal/mol)

isomer	relative enthalpy (kcal/mol)
O=C(N[C@@H]1CCCCN1)[C@]1(/C=N/O)CN[C@H]2CCN[C@H]2C1	0.0
O=C(N[C@@H]1CCCCN1)[C@]1(/C=N/O)CN[C@H]2CCN[C@@H]2C1	6.3
O=C(N[C@@H]1CCCCN1)[C@]1(/C=N\O)CN[C@@H]2CCN[C@@H]2C1	7.1
O=C(N[C@@H]1CCCCN1)[C@]1(/C=N/O)CN[C@@H]2CCN[C@H]2C1	8.5

### C8H14NO2P (±0.2 kcal/mol)

isomer	relative enthalpy (kcal/mol)
CP(C)CC(=O)O/N=C/C1CC1	0.0
CP(C)CC(=O)O/N=C\C1CC1	0.4